Torsional energies (calculated, isolated molecules, the rest relaxed at each angle, atoms numbered as in the SMILES, hydrogens last, from a machine-learned potential, ±0.1 kcal/mol)

**C=CCc1ccon1**

C1-C2-C3-C4 angle (degrees)	relative energy (kcal/mol)
0	0.5
60	2.2
120	0.0
180	2.4
240	0.0
300	2.2

**CC#C/C=C(/C)c1cccs1**

C4-C5-C7-C8 angle (degrees)	relative energy (kcal/mol)
0	1.2
60	3.0
120	3.3
180	0.0
240	3.3
300	3.0

**COc1ccc([C@@H]2CC(=O)OC2=O)cc1**

C5-C6-C7-C8 angle (degrees)	relative energy (kcal/mol)
0	0.7
60	0.0
120	1.0
180	0.7
240	0.1
300	0.6